Reaction thermochemistry, computed (gas phase, 298.15 K, ±3 kJ/mol)

reaction: reaction enthalpy (kJ/mol) | Gibbs energy of reaction (kJ/mol) | log10 K
C=CC1(C(N)=O)CCC1 + ClCl -> C=CC1(C(N)=O)CCC1Cl + Cl: -133 | -130 | 22.8
C=CC1(C(N)=O)CCC1 + O -> NC(=O)C1(CCO)CCC1: -42 | 8 | -1.4
C=CC1(C(N)=O)CCC1 + C -> C=CC1(C)CCC1 + NC=O: 35 | 27 | -4.7
C=CC1(C(N)=O)CCC1 + [H][H] -> C=CC(C)(CC)C(N)=O: -142 | -109 | 19.1
C=CC1(C)CCCN1 + Cl -> CC1(CCCl)CCCN1: -61 | -17 | 3.0
C=CC1(C)CCCN1 + C=CC=C -> CC1(C2CC=CCC2)CCCN1: -162 | -97 | 17.0
C=CC1(C)CCCN1 + Br -> CC1(CCBr)CCCN1: -73 | -29 | 5.0
C=CC1(C)CCCN1 + Br -> CC(Br)C1(C)CCCN1: -83 | -37 | 6.5
C=CC1(C)CCCSC1 + Cl -> CC(Cl)C1(C)CCCSC1: -68 | -22 | 3.9
C=CC1(C)CCCSC1 + ClCl -> C=CC1(C)CCCSC1Cl + Cl: -119 | -115 | 20.2
C=CC1(C)CCCSC1 + ClCl -> C=CC1(C)CCC(Cl)SC1 + Cl: -126 | -124 | 21.7
C=CC1(C)CCCSC1 + C -> C=C + CC1(C)CCCSC1: 16 | 12 | -2.1